# Conformers (computed, isolated molecules, atoms numbered as in the SMILES, hydrogens last, ±0.1 kcal/mol)

## CC(C)[C@H]1C[C@@H](S)[C@H](S(C)(=O)=O)[C@H]1O

conformer,shape,relative energy (kcal/mol)
1,C1-C2-C4-C5 62°; C5-C6-S7-H26 61°; C6-C8-S9-C10 65°; C8-C13-O14-H32 -178°,0.00
2,C1-C2-C4-C5 48°; C5-C6-S7-H26 -155°; C6-C8-S9-C10 85°; C8-C13-O14-H32 -69°; hydrogen bond O14-H···O11 2.29 Å,0.16
3,C1-C2-C4-C5 -178°; C5-C6-S7-H26 -177°; C6-C8-S9-C10 170°; C8-C13-O14-H32 64°,0.20
4,C1-C2-C4-C5 60°; C5-C6-S7-H26 -70°; C6-C8-S9-C10 65°; C8-C13-O14-H32 -175°,0.78
5,C1-C2-C4-C5 57°; C5-C6-S7-H26 176°; C6-C8-S9-C10 -64°; C8-C13-O14-H32 -68°,0.99

## CC(C)[C@H]1C[C@@H](S)[C@H](S(C)(=O)=O)[C@@H]1O

conformer,shape,relative energy (kcal/mol)
1,C1-C2-C4-C5 -51°; C5-C6-S7-H26 -174°; C6-C8-S9-C10 166°; C8-C13-O14-H32 -61°; hydrogen bond O14-H···O12 2.07 Å,0.00
2,C1-C2-C4-C5 75°; C5-C6-S7-H26 179°; C6-C8-S9-C10 169°; C8-C13-O14-H32 44°; hydrogen bond O14-H···O12 1.91 Å,1.86
3,C1-C2-C4-C5 56°; C5-C6-S7-H26 47°; C6-C8-S9-C10 162°; C8-C13-O14-H32 -66°; hydrogen bond O14-H···O11 2.04 Å,2.05

## CC(=O)C[C@H]1C[C@H]1c1cccs1

conformer,shape,relative energy (kcal/mol)
1,C1-C2-C4-C5 163°; C2-C4-C5-C6 -150°; C6-C7-C8-C9 152°,0.00
2,C1-C2-C4-C5 159°; C2-C4-C5-C6 -149°; C6-C7-C8-C9 153°,0.00
3,C1-C2-C4-C5 -177°; C2-C4-C5-C6 87°; C6-C7-C8-C9 -28°,1.21
4,C1-C2-C4-C5 -88°; C2-C4-C5-C6 88°; C6-C7-C8-C9 -29°,1.82
5,C1-C2-C4-C5 -27°; C2-C4-C5-C6 -152°; C6-C7-C8-C9 -20°,2.12

## CC(C)CS(=O)(=O)NCN(C)C

conformer,shape,relative energy (kcal/mol)
1,C1-C2-C4-S5 -77°; C2-C4-S5-O6 -175°; C4-S5-N8-C9 -101°; S5-N8-C9-N10 126°; N8-C9-N10-C11 62°,0.00
2,C1-C2-C4-S5 -170°; C2-C4-S5-O6 -78°; C4-S5-N8-C9 -97°; S5-N8-C9-N10 133°; N8-C9-N10-C11 -64°,0.41
3,C1-C2-C4-S5 162°; C2-C4-S5-O6 -172°; C4-S5-N8-C9 109°; S5-N8-C9-N10 -123°; N8-C9-N10-C11 65°,0.85
4,C1-C2-C4-S5 159°; C2-C4-S5-O6 54°; C4-S5-N8-C9 110°; S5-N8-C9-N10 -170°; N8-C9-N10-C11 -166°,1.05

## C=Cc1ccnc2c(S)c(OC(=O)Oc3ncnnc3Br)ncc12

conformer,shape,relative energy (kcal/mol)
1,C1-C2-C3-C4 -35°; C7-C8-S9-H30 -1°; C8-C10-O11-C12 -106°; C10-O11-C12-O13 5°; O11-C12-O14-C15 -171°,0.00
2,C1-C2-C3-C4 36°; C7-C8-S9-H30 -1°; C8-C10-O11-C12 -106°; C10-O11-C12-O13 6°; O11-C12-O14-C15 -171°,0.03
3,C1-C2-C3-C4 -36°; C7-C8-S9-H30 -2°; C8-C10-O11-C12 -104°; C10-O11-C12-O13 6°; O11-C12-O14-C15 176°,0.41
4,C1-C2-C3-C4 -36°; C7-C8-S9-H30 2°; C8-C10-O11-C12 104°; C10-O11-C12-O13 -5°; O11-C12-O14-C15 -175°,0.43

## C=CCC/C(=N/CCC#N)OC

conformer,shape,relative energy (kcal/mol)
1,C1-C2-C3-C4 1°; C2-C3-C4-C5 -77°; C3-C4-C5-N6 -8°; C5-N6-C7-C8 -96°; N6-C7-C8-C9 63°,0.00
2,C1-C2-C3-C4 -117°; C2-C3-C4-C5 -177°; C3-C4-C5-N6 2°; C5-N6-C7-C8 -164°; N6-C7-C8-C9 64°,0.43
3,C1-C2-C3-C4 0°; C2-C3-C4-C5 -179°; C3-C4-C5-N6 2°; C5-N6-C7-C8 85°; N6-C7-C8-C9 177°,0.98
4,C1-C2-C3-C4 1°; C2-C3-C4-C5 179°; C3-C4-C5-N6 95°; C5-N6-C7-C8 178°; N6-C7-C8-C9 -180°,1.14
5,C1-C2-C3-C4 -114°; C2-C3-C4-C5 75°; C3-C4-C5-N6 17°; C5-N6-C7-C8 83°; N6-C7-C8-C9 176°,1.43